Bonds broken and formed (calculated, gas phase, 298.15 K, bond dissociation enthalpies in kJ/mol, ±2 kJ/mol):

COCC(CC#N)N=O + C (methane) -> CC#N (acetonitrile) + COCC(C)N=O: ΔH -4 kJ/mol
  broken: C-C in COCC(CC#N)N=O 489, C-H in C (methane) 438
  formed: C-C in CC#N (acetonitrile) 512, C-H in COCC(C)N=O 419

COCC(N=O)c1ccco1 + C (methane) -> COCC(C)N=O + c1ccoc1 (furan): ΔH 19 kJ/mol
  broken: C-C in COCC(N=O)c1ccco1 338, C-H in C (methane) 438
  formed: C-C in COCC(C)N=O 255, C-H in c1ccoc1 (furan) 502

COCCC(F)N=O + F (hydrogen fluoride) -> COCCF + O=NCF: ΔH 73 kJ/mol
  broken: C-C in COCCC(F)N=O 273, F-H in F (hydrogen fluoride) 570
  formed: C-F in COCCF 470, C-H in O=NCF 300